Isomers (calculated, gas phase, 298.15 K):

C9H17NO (±0.2 kcal/mol)

isomer: ΔH relative to the lowest isomer listed (kcal/mol)
CO[C@H]1CCN[C@@H]2CCC[C@H]21: 1.5
CO[C@H]1CCN[C@@H]2CCC[C@@H]21: 0.3
CO[C@H]1CCN[C@H]2CCC[C@H]21: 0.0
CO[C@H]1CCN[C@H]2CCC[C@@H]21: 0.8

C9H16FN2O3P (±0.3 kcal/mol)

CC(=O)C[P@](C)[C@@H]1C[C@](F)(NOC(N)=O)C1: 0.9
CC(=O)C[P@](C)[C@@H]1C[C@@](F)(NOC(N)=O)C1: 0.0

C8H11NO (±0.5 kcal/mol)

CNc1cccc(OC)c1: 0.0
C#CN1CCO[C@H](C=C)C1: 61.0
C=C(C)[C@H](CC#N)CC=O: 8.5

C14H25N3O4 (±0.3 kcal/mol)

CC(=O)N[C@](CC(C)C)(C[N+](=O)[O-])[C@@H]1C[C@@H](NC(C)=O)C1: 3.1
CC(=O)N[C@](CC(C)C)(C[N+](=O)[O-])[C@@H]1C[C@H](NC(C)=O)C1: 0.0

C9H21NO2SSi (±0.2 kcal/mol)

C[Si](C)(C)[C@H]1CCCN[C@H]1S(C)(=O)=O: 0.4
C[Si](C)(C)[C@H]1CCCN[C@@H]1S(C)(=O)=O: 0.0

C11H17F2N (±0.2 kcal/mol)

C=C[C@]12C[C@]1(CN)CCC[C@@H]2C(F)F: 36.2
C=C[C@]12C[C@@]1(CN)CCC[C@H]2C(F)F: 0.0
C=C[C@]12C[C@@]1(CN)CCC[C@@H]2C(F)F: 2.1
C=C[C@]12C[C@]1(CN)CCC[C@H]2C(F)F: 40.1

C12H11FO2 (±0.7 kcal/mol)

O=C(O)CC1=C[C@H](c2ccc(F)cc2)C1: 24.4
O=C(O)[C@H]1CCC=C1c1ccc(F)cc1: 0.0
C=C(/C=C/c1ccc(F)cc1)CC(=O)O: 12.6
O=C(O)[C@H]1C[C@H]1/C=C/c1ccc(F)cc1: 20.0
C=C[C@H]1COC(=O)[C@@H]1c1ccc(F)cc1: 14.4
C=C(CO/C=C/C=O)c1ccc(F)cc1: 44.5

C10H19NSi (±0.5 kcal/mol)

C[Si](C)(C)C[C@H](C#N)C1CCC1: 22.5
CC(C)c1ccc([Si](C)(C)C)[nH]1: 0.0